**Isomers, calculated (isolated molecules, 298.15 K)**

C4H11PSi (±0.3 kcal/mol):

isomer	enthalpy above the lowest of these (kcal/mol)
C=CC[P@H]C[SiH3]	0.0
C=CCC[P@H][SiH3]	2.0
[SiH3]C[P@H]C1CC1	6.8

C12H18F4O4 (±0.3 kcal/mol):

isomer	enthalpy above the lowest of these (kcal/mol)
CC[C@H]1O[C@@H](C(F)(F)F)[C@](F)(C(=O)OC)C[C@H]1CCO	0.0
CC[C@H]1O[C@H](C(F)(F)F)[C@](F)(C(=O)OC)C[C@@H]1CCO	0.3
CC[C@H]1O[C@H](C(F)(F)F)[C@@](F)(C(=O)OC)C[C@@H]1CCO	1.0
CC[C@H]1O[C@H](C(F)(F)F)[C@](F)(C(=O)OC)C[C@H]1CCO	1.8

C14H17BN6O3 (±0.3 kcal/mol):

isomer	enthalpy above the lowest of these (kcal/mol)
C=C(c1nn[nH]n1)[C@H](CB(O)O)[C@H]1Cc2cccnc2[C@H]1/C=N\O	0.0
C=C(c1nn[nH]n1)[C@H](CB(O)O)[C@H]1Cc2cccnc2[C@H]1/C=N/O	0.7
C=C(c1nn[nH]n1)[C@H](CB(O)O)[C@H]1Cc2cccnc2[C@@H]1/C=N/O	1.8
C=C(c1nn[nH]n1)[C@H](CB(O)O)[C@H]1Cc2cccnc2[C@@H]1/C=N\O	2.6

C9H16O2 (±0.5 kcal/mol):

isomer	enthalpy above the lowest of these (kcal/mol)
C[C@H]1COC(=O)[C@@H]1C(C)(C)C	0.0
CC(C)[C@H]1CCC[C@@H](C=O)O1	19.8
COC(=O)C(C)(C)CC1CC1	24.2
CC(C)CC(=O)/C=C\CCO	26.4
CC#CC[C@H](O)[C@H](O)C(C)C	46.7
COC/C=C(\O)CC1CCC1	52.6
C#C[C@H](O)[C@H](O)CC(C)(C)C	53.7
C=CCC(OC)(OC)C1CC1	64.0

C8H10FNSi (±0.2 kcal/mol):

isomer	enthalpy above the lowest of these (kcal/mol)
Fc1ccc(C/N=C/[SiH3])cc1	0.0
Fc1ccc(C/N=C\[SiH3])cc1	2.1

C8H7NO2 (±0.5 kcal/mol):

isomer	enthalpy above the lowest of these (kcal/mol)
Oc1cc2cccc(O)c2[nH]1	0.0
C#CCC(=O)/C=C/[C@H](O)C#N	72.9
O=[N+]([O-])/C=C/c1ccccc1	73.9

C6H11NO2 (±0.19 kcal/mol):

isomer	enthalpy above the lowest of these (kcal/mol)
C=C(C)/C(COC)=N/O	0.0
C=C(C)/C(COC)=N\O	2.4

C17H20N4O (±0.3 kcal/mol):

isomer	enthalpy above the lowest of these (kcal/mol)
O[C@H]1CCc2ncnc(C[C@H]3CCc4nnccc4C3)c2C1	0.0
O[C@H]1CCc2ncnc(C[C@@H]3CCc4nnccc4C3)c2C1	0.4